## Reaction energies, calculated (isolated molecules, 298.15 K, machine-learned potential, ±0.02 eV)

reaction: type | heat of reaction (eV)
Brc1nnns1 + Cl → Clc1nnns1 + Br: exchange of bromine for chlorine | 0.067